# Calculated bond dissociation enthalpies (gas phase, 298.15 K, some bonds left out, from a machine-learned potential, ±0.03 eV)

## OB(OC(F)(F)F)C(O)(CNc1cnsc1)c1nnns1

bond	radicals formed	bond dissociation enthalpy (eV)
B-O	hydroxyl radical ([OH]) + OC([B]OC(F)(F)F)(CNc1cnsc1)c1nnns1	6.630
B-O	O[B]C(O)(CNc1cnsc1)c1nnns1 + [O]C(F)(F)F	6.350
C-F	OB(O[C](F)F)C(O)(CNc1cnsc1)c1nnns1 + fluorine atom ([F])	5.545
C-H	OB(OC(F)(F)F)C(O)(CNc1[c]snc1)c1nnns1 + hydrogen atom ([H])	5.087
O-H	[O]B(OC(F)(F)F)C(O)(CNc1cnsc1)c1nnns1 + hydrogen atom ([H])	4.928
C-H	OB(OC(F)(F)F)C(O)(CNc1[c]nsc1)c1nnns1 + hydrogen atom ([H])	4.808
O-H	[O]C(CNc1cnsc1)(B(O)OC(F)(F)F)c1nnns1 + hydrogen atom ([H])	4.606
C-N	[NH]CC(O)(B(O)OC(F)(F)F)c1nnns1 + [c]1cnsc1	4.386
C-H	OB(OC(F)(F)F)C(O)([CH]Nc1cnsc1)c1nnns1 + hydrogen atom ([H])	4.197
C-C	OB(OC(F)(F)F)[C](O)CNc1cnsc1 + [c]1nnns1	3.938
N-H	OB(OC(F)(F)F)C(O)(C[N]c1cnsc1)c1nnns1 + hydrogen atom ([H])	3.750
C-B	O[B]OC(F)(F)F + O[C](CNc1cnsc1)c1nnns1	3.542
C-O	OB(OC(F)(F)F)[C](CNc1cnsc1)c1nnns1 + hydroxyl radical ([OH])	3.363
C-N	[CH2]C(O)(B(O)OC(F)(F)F)c1nnns1 + [NH]c1cnsc1	3.219
C-C	OB(OC(F)(F)F)[C](O)c1nnns1 + [CH2]Nc1cnsc1	2.457

## N#Cc1cc(C2CC2)oc1F

bond	radicals formed	bond dissociation enthalpy (eV)
C-C	[C]#N + Fc1[c]cc(C2CC2)o1	6.120
C-F	N#Cc1[c]oc(C2CC2)c1 + fluorine atom ([F])	5.649
C-C	N#Cc1c[c]oc1F + [CH]1CC1	5.395
C-H	N#Cc1[c]c(C2CC2)oc1F + hydrogen atom ([H])	5.269
C-H	N#Cc1cc(C2[CH]C2)oc1F + hydrogen atom ([H])	4.743
C-H	N#Cc1cc([C]2CC2)oc1F + hydrogen atom ([H])	4.190